**Geometry and vibrations, calculated (gas phase, Å, at the energy minimum)**

CC(=O)ON1CC[C@H](N(C)C)CC1=O, C9H16N2O3

Vibrational wavenumbers, cm⁻¹: 43, 59, 73, 99, 114, 128, 138, 189, 231, 251, 255, 259, 322, 349, 371, 390, 421, 445, 471, 521, 535, 599, 615, 652, 686, 779, 827, 877, 896, 924, 972, 1007, 1021, 1066, 1068, 1075, 1092, 1113, 1121, 1140, 1178, 1188, 1212, 1225, 1230, 1266, 1288, 1301, 1324, 1338, 1356, 1386, 1405, 1426, 1445, 1448, 1472, 1475, 1481, 1486, 1491, 1497, 1507, 1513, 1527, 1534, 1758, 1842, 2958, 2961, 3022, 3043, 3049, 3054, 3067, 3074, 3083, 3102, 3112, 3122, 3128, 3132, 3147, 3183
Zero-point energy: 160.2 kcal/mol
Entropy at 298.15 K (vibrations below 60 cm^-1 counted as 60): 502.1 J/(mol K)
Rotational constants (GHz): 1.651, 0.371, 0.356

30
CC(=O)ON1CC[C@H](N(C)C)CC1=O
H -0.834 -2.019 1.722
O 0.022 0.071 2.948
H 1.953 -0.227 -0.693
C 0.921 0.700 0.897
H 0.088 2.175 4.667
H 2.020 -0.913 -2.870
N -0.080 -0.591 -2.601
H -1.756 -0.639 1.099
H -0.773 0.734 5.205
O -1.497 1.586 2.211
O 1.422 1.663 1.436
C 1.050 -1.417 -2.988
C -0.158 -0.299 -1.174
H 1.066 -2.339 -2.412
H 1.276 1.358 -1.057
C -0.437 -1.545 -0.349
C -0.790 -1.147 1.072
H -1.016 0.370 -1.055
H -0.978 1.221 -3.119
H -1.268 -2.100 -0.782
C -0.120 0.616 -3.407
H -0.230 0.342 -4.455
C -0.847 1.130 3.105
C 1.068 0.403 -0.578
H -1.688 2.196 4.728
H 0.786 1.232 -3.314
H 0.438 -2.197 -0.335
N 0.237 -0.264 1.609
C -0.816 1.583 4.528
H 0.942 -1.683 -4.039

CC(=O)c1ccc2cc(S(C)(=O)=O)oc2c1, C11H10O4S

Vibrational wavenumbers, cm⁻¹: 38, 46, 63, 93, 117, 172, 181, 207, 215, 245, 272, 295, 338, 354, 380, 434, 445, 490, 513, 534, 544, 605, 628, 642, 657, 726, 762, 780, 830, 838, 870, 889, 930, 949, 968, 979, 983, 996, 1047, 1076, 1109, 1142, 1187, 1196, 1235, 1278, 1317, 1328, 1354, 1380, 1397, 1398, 1453, 1459, 1463, 1479, 1489, 1518, 1581, 1626, 1663, 1747, 3047, 3060, 3118, 3166, 3169, 3178, 3201, 3217, 3223, 3275
Zero-point energy: 120.9 kcal/mol
Entropy at 298.15 K (vibrations below 60 cm^-1 counted as 60): 504.8 J/(mol K)
Rotational constants (GHz): 1.452, 0.217, 0.197

26
CC(=O)c1ccc2cc(S(C)(=O)=O)oc2c1
O -1.356 3.986 -1.116
C 0.086 0.153 0.150
H 3.252 -0.765 -0.679
O 0.168 3.594 -3.047
H -2.656 3.161 -3.475
C -0.032 1.767 -1.293
H -2.770 1.857 -2.259
H -0.942 -1.768 3.788
H -1.185 -0.724 1.645
C 2.008 -1.668 0.817
C -2.123 2.355 -2.976
H -0.775 -3.526 3.989
C 0.764 -1.672 1.481
O -0.745 1.132 -0.316
H -1.603 -2.851 2.568
C 0.542 -2.700 2.546
S -0.797 3.121 -2.104
C 1.309 0.177 -0.525
C 1.204 1.249 -1.478
O 1.412 -3.503 2.815
C 2.294 -0.757 -0.179
C -0.781 -2.714 3.270
H 2.735 -2.407 1.119
H 1.926 1.598 -2.193
C -0.225 -0.749 1.153
H -1.712 1.658 -3.701

NS(=O)(=O)c1cn(C(=O)Nc2ccncc2)nn1, C8H8N6O3S

Vibrational wavenumbers, cm⁻¹: 27, 30, 49, 62, 77, 122, 139, 181, 193, 217, 255, 264, 347, 362, 380, 388, 410, 460, 484, 513, 533, 539, 604, 643, 644, 652, 674, 723, 744, 757, 832, 854, 871, 875, 890, 907, 979, 1005, 1008, 1008, 1033, 1084, 1088, 1096, 1118, 1193, 1210, 1237, 1241, 1254, 1274, 1309, 1352, 1369, 1432, 1444, 1462, 1533, 1552, 1577, 1586, 1644, 1645, 1824, 3178, 3181, 3194, 3258, 3308, 3554, 3562, 3677
Zero-point energy: 114.6 kcal/mol
Entropy at 298.15 K (vibrations below 60 cm^-1 counted as 60): 531.6 J/(mol K)
Rotational constants (GHz): 1.643, 0.136, 0.129

26
NS(=O)(=O)c1cn(C(=O)Nc2ccncc2)nn1
C -2.405 -3.941 -1.478
C -4.139 -2.639 -0.813
O 4.513 2.573 0.598
C -1.461 -2.963 -1.183
N 0.704 2.625 0.790
C -3.294 -1.592 -0.483
H -0.412 -3.139 -1.348
C 0.254 -0.646 -0.399
H 2.870 0.348 -0.193
O 1.022 -1.499 -0.759
N 3.272 3.671 2.439
C -1.923 -1.755 -0.672
N 0.764 0.624 0.041
N -1.093 -0.679 -0.331
H -5.206 -2.534 -0.673
H -3.695 -0.669 -0.087
C 2.006 2.271 0.578
O 3.071 4.565 0.146
H 4.057 3.299 2.950
S 3.349 3.358 0.844
H 3.050 4.634 2.639
C 2.063 0.993 0.098
H -2.073 -4.890 -1.878
N -0.045 1.626 0.468
H -1.531 0.165 0.011
N -3.721 -3.808 -1.306

OCC[C@@H]1[C@@H]2CCC[C@H]12, C8H14O

Vibrational wavenumbers, cm⁻¹: 58, 110, 137, 169, 223, 279, 364, 400, 470, 512, 664, 682, 756, 781, 804, 876, 885, 895, 908, 955, 988, 998, 1032, 1057, 1084, 1102, 1109, 1124, 1136, 1198, 1199, 1240, 1243, 1260, 1274, 1316, 1330, 1336, 1345, 1371, 1381, 1396, 1431, 1464, 1480, 1500, 1502, 1522, 1529, 2999, 3035, 3045, 3046, 3074, 3080, 3086, 3101, 3111, 3117, 3132, 3165, 3180, 3820
Zero-point energy: 131.3 kcal/mol
Entropy at 298.15 K (vibrations below 60 cm^-1 counted as 60): 386.5 J/(mol K)
Rotational constants (GHz): 2.812, 1.183, 1.085

23
OCC[C@@H]1[C@@H]2CCC[C@H]12
H 0.136 1.513 0.304
H -1.781 1.208 0.020
H 1.974 -0.809 -0.518
C 0.020 -0.794 -1.450
H -1.836 -0.492 -2.446
C 1.001 -0.341 -0.403
H -3.024 0.109 -0.513
C 1.890 1.089 1.445
C 1.112 1.063 0.139
H 1.041 -0.506 2.128
C -0.082 -1.340 -0.046
O 1.237 0.367 2.477
H -1.273 -0.481 1.577
H 1.637 1.687 -0.590
H 0.405 -1.412 -2.249
C -1.387 -0.864 0.562
H 2.898 0.693 1.282
H -0.966 1.009 -2.183
H 0.233 -2.353 0.165
H -2.068 -1.715 0.611
H 1.988 2.110 1.811
C -1.947 0.214 -0.389
C -1.209 0.045 -1.733

C=C[C@H](C[C@@H](C=C)C(F)F)OC, C9H14F2O

Vibrational wavenumbers, cm⁻¹: 34, 59, 72, 74, 81, 110, 114, 192, 211, 248, 270, 293, 328, 340, 423, 448, 478, 498, 557, 602, 694, 711, 837, 904, 946, 952, 967, 996, 1018, 1024, 1043, 1094, 1099, 1121, 1138, 1155, 1168, 1187, 1198, 1230, 1252, 1283, 1306, 1318, 1330, 1348, 1363, 1390, 1396, 1434, 1464, 1466, 1478, 1498, 1499, 1519, 1691, 1697, 2994, 3002, 3042, 3061, 3067, 3081, 3104, 3132, 3139, 3142, 3149, 3150, 3235, 3240
Zero-point energy: 136.1 kcal/mol
Entropy at 298.15 K (vibrations below 60 cm^-1 counted as 60): 494.1 J/(mol K)
Rotational constants (GHz): 1.344, 0.509, 0.448

26
C=C[C@H](C[C@@H](C=C)C(F)F)OC
C 1.586 1.124 -0.792
H 1.934 2.039 1.071
C -1.007 -0.436 1.412
H 2.037 0.614 -1.638
H 0.765 -0.414 2.547
H 0.641 -1.175 0.289
H -0.277 -0.525 -1.932
C -0.429 -0.983 0.140
C -0.297 -0.206 2.516
C -0.764 -3.268 0.615
H -0.239 1.795 0.074
C 0.098 1.307 -0.843
H -1.700 0.147 -1.146
C 2.356 1.532 0.214
O -1.078 -2.188 -0.238
C -0.630 -0.027 -1.025
H 0.034 1.867 -2.961
F -1.611 2.444 -2.008
F 0.310 3.454 -1.798
H -2.072 -0.228 1.388
H -1.292 -4.136 0.231
H -1.081 -3.078 1.643
H 3.424 1.372 0.203
H -0.753 0.198 3.408
C -0.266 2.238 -1.980
H 0.312 -3.468 0.611

CC(C)[C@H]1CN1c1cccs1, C9H13NS

Vibrational wavenumbers, cm⁻¹: 36, 61, 85, 126, 208, 228, 245, 276, 307, 352, 397, 436, 468, 530, 573, 604, 689, 716, 752, 795, 818, 859, 900, 904, 906, 933, 955, 979, 990, 1058, 1082, 1099, 1127, 1148, 1159, 1192, 1212, 1228, 1258, 1292, 1326, 1352, 1392, 1404, 1421, 1452, 1494, 1498, 1500, 1505, 1512, 1522, 1582, 3027, 3030, 3039, 3100, 3104, 3113, 3115, 3116, 3123, 3213, 3218, 3227, 3257
Zero-point energy: 126.7 kcal/mol
Entropy at 298.15 K (vibrations below 60 cm^-1 counted as 60): 437.2 J/(mol K)
Rotational constants (GHz): 2.197, 0.567, 0.475

24
CC(C)[C@H]1CN1c1cccs1
H 1.650 -1.785 0.655
H 0.010 2.087 1.540
C 0.026 1.440 -3.674
C -0.356 0.052 0.725
N 0.600 0.810 -0.088
C 0.861 -2.009 1.373
H 0.576 -0.371 -4.792
C -0.884 -1.022 2.898
C -0.397 1.533 0.706
H -1.666 -1.641 2.454
H -1.347 -0.103 3.259
C 0.414 0.807 -1.477
C 0.209 -0.729 1.878
H 0.977 -0.104 2.343
H -0.307 2.785 -1.936
H -1.142 -0.446 0.162
H -0.480 -1.560 3.754
H 1.295 -2.577 2.195
C -0.005 1.815 -2.299
H -0.266 2.093 -4.481
H 0.122 -2.645 0.880
S 0.852 -0.602 -2.377
H -1.205 2.009 0.167
C 0.462 0.164 -3.866